Enthalpies of isomers of C17H21ClS, computed (isolated molecules, 298.15 K, ±0.3 kcal/mol)

| isomer | enthalpy above the lowest of these (kcal/mol) |
| --- | --- |
| CS[C@]12CCC[C@](Cl)(/C=C\c3ccccc3)C[C@@H]1C2 | 17.7 |
| CS[C@]12CCC[C@](Cl)(/C=C/c3ccccc3)C[C@@H]1C2 | 12.9 |
| CS[C@]12CCC[C@](Cl)(/C=C\c3ccccc3)C[C@H]1C2 | 2.4 |
| CS[C@]12CCC[C@](Cl)(/C=C/c3ccccc3)C[C@H]1C2 | 0.0 |